Proton affinities (computed, gas phase, 298.15 K, ±0.5 kcal/mol)

**CC(=O)n1ccc(OC2CCC3COCC32)c1**

ion formed,atom,proton affinity (kcal/mol)
CC(=[OH+])n1ccc(OC2CCC3COCC32)c1,O,206.4
CC(=O)n1ccc(OC2CCC3C[OH+]CC32)c1,O,197.9

**CC(=O)n1cnnc1OC(=O)N1COc2ccccc21**

ion formed,atom,proton affinity (kcal/mol)
CC(=O)n1cn[nH+]c1OC(=O)N1COc2ccccc21,N,223.1
CC(=O)n1c[nH+]nc1OC(=O)N1COc2ccccc21,N,219.9
CC(=O)n1cnnc1OC(=[OH+])N1COc2ccccc21,O,212.2

**CC(=O)n1ncc(O)n1**

ion formed,atom,proton affinity (kcal/mol)
CC(=O)n1ncc(O)[nH+]1,N,203.6
CC(=O)n1nc(O)c[nH+]1,N,203.5
CC(=O)n1ncc([OH2+])n1,O,161.9

**CC(=O)n1nccn1**

ion formed,atom,proton affinity (kcal/mol)
CC(=O)n1ncc[nH+]1,N,204.2
CC(=[OH+])n1nccn1,O,198.8

**CC(=O)n1ncnn1**

ion formed,atom,proton affinity (kcal/mol)
CC(=O)n1nc[nH+]n1,N,200.7
CC(=O)n1ncn[nH+]1,N,191.7
CC(=O)n1nnc[nH+]1,N,191.4

**CC(=O)n1nnnc1C**

ion formed,atom,proton affinity (kcal/mol)
CC(=O)n1nn[nH+]c1C,N,208.6
CC(=O)n1n[nH+]nc1C,N,205.2
CC(=O)n1[nH+]nnc1C,N,191.2
CC(=[OH+])n1nnnc1C,O,182.3

**CC(=O)n1nnnc1C(N)=O**

ion formed,atom,proton affinity (kcal/mol)
CC(=O)n1nnnc1C(N)=[OH+],O,208.5
CC(=O)n1nn[nH+]c1C(N)=O,N,207.1
CC(=O)n1n[nH+]nc1C(N)=O,N,202.9
CC(=O)n1[nH+]nnc1C(N)=O,N,192.7

**CC(=O)n1nnnc1NS(=O)(=O)C1CC(C)CC1C(=O)O**

ion formed,atom,proton affinity (kcal/mol)
CC(=O)n1nn[nH+]c1NS(=O)(=O)C1CC(C)CC1C(=O)O,N,220.8
CC(=O)n1n[nH+]nc1NS(=O)(=O)C1CC(C)CC1C(=O)O,N,210.3
CC(=O)n1nnnc1NS(=O)(=O)C1CC(C)CC1C(O)=[OH+],O,202.9
CC(=O)n1[nH+]nnc1NS(=O)(=O)C1CC(C)CC1C(=O)O,N,196.6
CC(=[OH+])n1nnnc1NS(=O)(=O)C1CC(C)CC1C(=O)O,O,190.9